Reaction energies (computed, isolated molecules, 298.15 K, machine-learned potential, ±0.03 eV)

reaction                                                           type                                                 reaction enthalpy (eV)  Gibbs energy of reaction (eV)
CSc1cnc(Cl)cn1 + ClCl ⇌ CSc1cnc(Cl)c(Cl)n1 + Cl                    chlorination of the aromatic ring                    -1.226                  -1.199
CSc1cnc(Cl)cn1 + O[N+](=O)[O-] ⇌ CSc1cnc(Cl)c([N+](=O)[O-])n1 + O  nitration of the aromatic ring with nitric acid      -0.950                  -0.896
CSc1cnc(Cl)cn1 + ClCl ⇌ CSc1ncc(Cl)nc1Cl + Cl                      chlorination of the aromatic ring                    -1.291                  -1.256
CSc1cnc(Cl)cn1 + O[N+](=O)[O-] ⇌ CSc1ncc(Cl)nc1[N+](=O)[O-] + O    nitration of the aromatic ring with nitric acid      -0.937                  -0.891
CSc1cnc(Cl)cn1 + OO ⇌ CS(=O)c1cnc(Cl)cn1 + O                       oxidation of the sulfur atom with hydrogen peroxide  -2.046                  -1.980
CSc1cnc(Cl)cn1 + ClCl ⇌ ClCSc1cnc(Cl)cn1 + Cl                      chlorination of a saturated carbon                   -1.100                  -1.063